## Geometry and vibrations, computed (isolated molecules, Å, at the energy minimum)

### COC(=O)[C@H]1C(=O)NC(=O)[C@H]1C, C7H9NO4

21
COC(=O)[C@H]1C(=O)NC(=O)[C@H]1C C7H9NO4
C -1.0403 -0.3270 -0.7867
N 2.1761 -0.7874 0.0192
H -0.6055 1.3775 1.1764
C -1.1619 1.5978 -2.1020
C -0.1248 -1.2226 0.0192
O -2.2299 -0.4696 -0.8700
H -0.1674 0.9274 2.8205
H 3.1293 -0.7145 -0.2979
C 1.7258 -0.1879 1.1832
C 1.1978 -1.4310 -0.7122
H -1.6053 0.2203 2.0640
H -0.4678 2.3188 -2.5164
H -1.8796 2.0831 -1.4457
O 2.3927 0.4964 1.9143
H -1.6932 1.0727 -2.8904
O 1.3708 -2.0322 -1.7389
C 0.2709 -0.5913 1.3733
H -0.6354 -2.1749 0.1315
H 0.2890 -1.3848 2.1238
O -0.3566 0.6755 -1.3538
C -0.5847 0.5538 1.8887

Frequencies (harmonic, cm-1): 33, 61, 96, 133, 149, 154, 211, 237, 251, 288, 357, 388, 423, 553, 593, 600, 640, 659, 721, 778, 800, 807, 864, 949, 964, 1029, 1069, 1117, 1161, 1186, 1207, 1220, 1242, 1285, 1306, 1330, 1342, 1370, 1379, 1419, 1479, 1496, 1502, 1507, 1514, 1805, 1808, 1849, 3052, 3056, 3069, 3130, 3133, 3147, 3154, 3188, 3627
Zero-point energy: 102.8 kcal/mol
Entropy at 298.15 K (vibrations below 60 cm^-1 counted as 60): 446.3 J/(mol K)
Rotational constants (GHz): 1.299, 0.833, 0.675

### CS(=O)(=O)C/C=C\C(=O)CC1CC1, C9H14O3S

27
CS(=O)(=O)C/C=C\C(=O)CC1CC1 C9H14O3S
C 0.4282 -1.9115 0.5551
H 1.3178 -2.2672 0.0255
H 0.4387 -4.6113 0.0442
C -0.7626 -2.7546 0.2144
H 0.6764 -1.9786 1.6204
C 0.2474 -0.4440 0.2343
H 2.2305 -0.0292 1.0625
H -1.6104 3.8362 1.4860
C -0.8885 -3.3080 -1.1732
H -1.8588 2.4044 0.4325
H -1.6852 -2.4557 0.6903
C 1.6600 1.6124 -0.0883
C -0.5675 -4.2242 -0.0228
O 0.9998 4.4323 0.5520
S -0.0243 3.7443 -0.1816
H -0.0956 -3.0840 -1.8721
H 1.2969 2.8328 -1.8063
C -1.1336 3.0049 0.9721
H -0.0581 1.7387 -1.4052
H 2.5842 2.1230 0.1498
H -1.3363 -4.9011 0.3154
C 0.7408 2.3517 -1.0003
O -0.7944 4.4449 -1.1657
H -0.5660 2.3976 1.6711
H -1.8736 -3.3636 -1.6084
C 1.4497 0.4022 0.4481
O -0.8153 0.0074 -0.1497

Frequencies (harmonic, cm-1): 25, 38, 54, 64, 86, 126, 160, 195, 199, 260, 306, 311, 338, 363, 368, 418, 465, 474, 507, 583, 686, 722, 750, 778, 817, 822, 845, 884, 910, 922, 968, 975, 987, 1009, 1018, 1051, 1053, 1078, 1099, 1133, 1154, 1172, 1201, 1201, 1231, 1266, 1270, 1273, 1343, 1355, 1376, 1429, 1437, 1453, 1457, 1460, 1461, 1477, 1522, 1674, 1746, 3011, 3051, 3067, 3070, 3143, 3148, 3160, 3167, 3172, 3183, 3187, 3188, 3230, 3244
Zero-point energy: 138.4 kcal/mol
Entropy at 298.15 K (vibrations below 60 cm^-1 counted as 60): 501.7 J/(mol K)
Rotational constants (GHz): 1.963, 0.280, 0.267